Bonds broken and formed (computed, isolated molecules, 298.15 K, bond dissociation enthalpies in kcal/mol, ±0.5 kcal/mol)

OCC1COC(F)C1 + ammonia (N) -> NF + OCC1CCOC1: ΔH 60.6 kcal/mol
  broken: F-C in OCC1COC(F)C1 117.4, N-H in ammonia (N) 107.2
  formed: F-N in NF 69.7, C-H in OCC1CCOC1 94.3

OOC1CCCO1 + chloromethane (CCl) -> methane (C) + OOC1CCC(Cl)O1: ΔH -9.0 kcal/mol
  broken: H-C in OOC1CCCO1 95.4, C-Cl in chloromethane (CCl) 83.6
  formed: H-C in methane (C) 104.7, C-Cl in OOC1CCC(Cl)O1 83.3